# Conformers, computed (isolated molecules, atoms numbered as in the SMILES, hydrogens last, from a machine-learned potential, ±0.4 kJ/mol)

## CC(C)[C@@H](F)Cc1ccc(F)cc1

conformer: shape, relative energy (kJ/mol)
1: C1-C2-C4-F5 56°; C2-C4-C6-C7 -50°; C4-C6-C7-C8 115°, 0.00
2: C1-C2-C4-F5 -65°; C2-C4-C6-C7 170°; C4-C6-C7-C8 77°, 2.25
3: C1-C2-C4-F5 162°; C2-C4-C6-C7 68°; C4-C6-C7-C8 65°, 6.10
4: C1-C2-C4-F5 57°; C2-C4-C6-C7 87°; C4-C6-C7-C8 -123°, 7.23
5: C1-C2-C4-F5 -45°; C2-C4-C6-C7 -57°; C4-C6-C7-C8 108°, 8.84

## C1C[C@@H]2Cc3[nH]nnc3N[C@@H]2N1

1: differs in other angles, 0.00
2: differs in other angles, 5.13
3: differs in other angles, 5.56

## COc1nnc2c(n1)CCC2

1: C1-O2-C3-N4 1°, 0.00
2: C1-O2-C3-N4 -180°, 6.51

## C/C(=N/c1ccc(CCO)c(S)n1)c1ccc(NO)cc1

1: C2-N3-C4-C5 75°; C6-C7-C8-C9 -95°; C7-C8-C9-O10 59°; C8-C9-O10-H31 -55°; C7-C11-S12-H32 179°, 0.00
2: C2-N3-C4-C5 129°; C6-C7-C8-C9 94°; C7-C8-C9-O10 -62°; C8-C9-O10-H31 66°; C7-C11-S12-H32 -176°, 4.94
3: C2-N3-C4-C5 73°; C6-C7-C8-C9 94°; C7-C8-C9-O10 -62°; C8-C9-O10-H31 66°; C7-C11-S12-H32 179°, 6.13
4: C2-N3-C4-C5 127°; C6-C7-C8-C9 -96°; C7-C8-C9-O10 63°; C8-C9-O10-H31 68°; C7-C11-S12-H32 -178°, 10.31
5: C2-N3-C4-C5 -73°; C6-C7-C8-C9 92°; C7-C8-C9-O10 -179°; C8-C9-O10-H31 -178°; C7-C11-S12-H32 -178°, 10.96

## CC[C@@H](CC(=O)O)N=O

1: C1-C2-C3-C4 175°; C2-C3-C4-C5 -176°; C3-C4-C5-O6 5°; C4-C5-O7-H18 -180°; C2-C3-N8-O9 99°, 0.00
2: C1-C2-C3-C4 175°; C2-C3-C4-C5 -73°; C3-C4-C5-O6 -9°; C4-C5-O7-H18 179°; C2-C3-N8-O9 112°, 0.05
3: C1-C2-C3-C4 168°; C2-C3-C4-C5 -73°; C3-C4-C5-O6 -14°; C4-C5-O7-H18 178°; C2-C3-N8-O9 -125°, 0.21
4: C1-C2-C3-C4 175°; C2-C3-C4-C5 -65°; C3-C4-C5-O6 109°; C4-C5-O7-H18 179°; C2-C3-N8-O9 113°, 3.14
5: C1-C2-C3-C4 -49°; C2-C3-C4-C5 -63°; C3-C4-C5-O6 -14°; C4-C5-O7-H18 178°; C2-C3-N8-O9 117°, 5.20

## COc1ccc(/C=N/CC(F)(F)F)cc1

1: C1-O2-C3-C4 180°; C5-C6-C7-N8 0°; C7-N8-C9-C10 -123°; N8-C9-C10-F11 180°, 0.00
2: C1-O2-C3-C4 180°; C5-C6-C7-N8 -179°; C7-N8-C9-C10 121°; N8-C9-C10-F11 -62°, 0.44
3: C1-O2-C3-C4 0°; C5-C6-C7-N8 179°; C7-N8-C9-C10 -178°; N8-C9-C10-F11 -61°, 5.73
4: C1-O2-C3-C4 180°; C5-C6-C7-N8 179°; C7-N8-C9-C10 -179°; N8-C9-C10-F11 -61°, 6.07